Computed effects of one substituent (isolated molecules, 298.15 K, from a machine-learned potential, ±0.02 eV)

**Bond dissociation enthalpy**

substituent: molecule; product; bond dissociation enthalpy (eV)
methylsulfonyl: CS(=O)(=O)N1CCC(F)CC1; CS(=O)(=O)N1[CH]CC(F)CC1 + [H]; 4.145
methylthio: CSN1CCC(F)CC1; CSN1[CH]CC(F)CC1 + [H]; 4.045
cyclopropyl: FC1CCN(C2CC2)CC1; FC1C[CH]N(C2CC2)CC1 + [H]; 4.047
benzyl: FC1CCN(Cc2ccccc2)CC1; FC1C[CH]N(Cc2ccccc2)CC1 + [H]; 4.021
formyl: O=CN1CCC(F)CC1; O=CN1[CH]CC(F)CC1 + [H]; 4.075
methoxycarbonyl: COC(=O)N1CCC(F)CC1; COC(=O)N1[CH]CC(F)CC1 + [H]; 4.073
cyano: N#CN1CCC(F)CC1; N#CN1[CH]CC(F)CC1 + [H]; 4.151
hydroxy: ON1CCC(F)CC1; ON1[CH]CC(F)CC1 + [H]; 4.117

substituent: molecule; product; bond dissociation enthalpy (eV)
vinyl: C=Cc1cccc(S(=O)(=O)NCCC)c1; C=Cc1cccc(S(=O)(=O)N[CH]CC)c1 + [H]; 4.114
amino: CCCNS(=O)(=O)c1cccc(N)c1; CC[CH]NS(=O)(=O)c1cccc(N)c1 + [H]; 4.113
ethynyl: C#Cc1cccc(S(=O)(=O)NCCC)c1; C#Cc1cccc(S(=O)(=O)N[CH]CC)c1 + [H]; 4.108
acetoxy: CCCNS(=O)(=O)c1cccc(OC(C)=O)c1; CC[CH]NS(=O)(=O)c1cccc(OC(C)=O)c1 + [H]; 4.109
ethyl: CCCNS(=O)(=O)c1cccc(CC)c1; CC[CH]NS(=O)(=O)c1cccc(CC)c1 + [H]; 4.105
cyano: CCCNS(=O)(=O)c1cccc(C#N)c1; CC[CH]NS(=O)(=O)c1cccc(C#N)c1 + [H]; 4.105
formyl: CCCNS(=O)(=O)c1cccc(C=O)c1; CC[CH]NS(=O)(=O)c1cccc(C=O)c1 + [H]; 4.104
hydroxy: CCCNS(=O)(=O)c1cccc(O)c1; CC[CH]NS(=O)(=O)c1cccc(O)c1 + [H]; 4.104

**Proton affinity**

substituent: molecule; product; proton affinity (eV)
cyclopropyl: SCOc1cccc(C2CC2)c1; SC[OH+]c1cccc(C2CC2)c1; 8.357
carbamoyl: NC(=O)c1cccc(OCS)c1; NC(=O)c1cccc([OH+]CS)c1; 8.152
fluoro: Fc1cccc(OCS)c1; Fc1cccc([OH+]CS)c1; 8.032
ethynyl: C#Cc1cccc(OCS)c1; C#Cc1cccc([OH+]CS)c1; 8.143
formyl: O=Cc1cccc(OCS)c1; O=Cc1cccc([OH+]CS)c1; 8.021
aminomethyl: NCc1cccc(OCS)c1; NCc1cccc([OH+]CS)c1; 8.402
nitro: O=[N+]([O-])c1cccc(OCS)c1; O=[N+]([O-])c1cccc([OH+]CS)c1; 7.779
phenyl: SCOc1cccc(-c2ccccc2)c1; SC[OH+]c1cccc(-c2ccccc2)c1; 8.278